## Heats of reaction, calculated (isolated molecules, 298.15 K, ±0.8 kcal/mol)

| reaction | type | heat of reaction (kcal/mol) | ΔG (kcal/mol) |
| --- | --- | --- | --- |
| CN=C(Cc1ccc(N)cc1)P(C)C + nitric acid (O[N+](=O)[O-]) = CN=C(Cc1ccc(N)c([N+](=O)[O-])c1)P(C)C + water (O) | nitration of the aromatic ring with nitric acid | -32.6 | -30.1 |
| CN=C(Cc1ccc(N)cc1)P(C)C + methane (C) = CN=C(C)P(C)C + Cc1ccc(N)cc1 | exchange of groups with methane | 2.8 | -1.0 |
| CN=C(Cc1ccc(N)cc1)P(C)C + chlorine (ClCl) = CN=C(Cc1ccc(N)cc1)P(C)CCl + hydrogen chloride (Cl) | chlorination of a saturated carbon | -27.2 | -26.2 |
| CN=C(Cc1ccc(N)cc1)P(C)C + methane (C) = CCc1ccc(N)cc1 + CN=CP(C)C | exchange of groups with methane | 5.2 | 2.1 |
| CN=C(Cc1ccc(N)cc1)P(C)C + chlorine (ClCl) = CN=C(Cc1ccc(N)cc1Cl)P(C)C + hydrogen chloride (Cl) | chlorination of the aromatic ring | -30.3 | -29.1 |
| CN=C(Cc1ccc(N)cc1)P(C)C + chlorine (ClCl) = CP(C)C(Cc1ccc(N)cc1)=NCCl + hydrogen chloride (Cl) | chlorination of a saturated carbon | -28.9 | -27.7 |
| CN=C(Cc1ccc(N)cc1)P(C)C + nitric acid (O[N+](=O)[O-]) = CN=C(Cc1ccc(N)cc1[N+](=O)[O-])P(C)C + water (O) | nitration of the aromatic ring with nitric acid | -29.7 | -27.2 |
| CN=C(Cc1ccc(N)cc1)P(C)C + hydrogen ([H][H]) = CNC(Cc1ccc(N)cc1)P(C)C | hydrogenation of the C=N bond | -20.8 | -11.2 |